Deprotonation enthalpy by substituent (calculated, gas phase, 298.15 K, from a machine-learned potential, ±2 kJ/mol)

substituent     molecule          product              deprotonation enthalpy (kJ/mol)
methylsulfonyl  C#CCNCS(C)(=O)=O  C#CC[N-]CS(C)(=O)=O  1514.2
benzyl          C#CCNCCc1ccccc1   C#CC[N-]CCc1ccccc1   1592.4
phenyl          C#CCNCc1ccccc1    C#CC[N-]Cc1ccccc1    1593.9
dimethylamino   C#CCNCN(C)C       C#CC[N-]CN(C)C       1597.1
tert-butyl      C#CCNCC(C)(C)C    C#CC[N-]CC(C)(C)C    1597.7
amino           C#CCNCN           C#CC[N-]CN           1598.2
vinyl           C#CCNCC=C         C#CC[N-]CC=C         1601.4
methyl          C#CCNCC           C#CC[N-]CC           1613.5